# Computed electron affinities of radicals (isolated molecules, 298.15 K, from a machine-learned potential, ±0.5 kcal/mol)

radical,anion,electron affinity (kcal/mol)
CC(=O)CC(=O)N[CH]C(N)=O,CC(=O)CC(=O)N[CH-]C(N)=O,41.9
[CH2]C(=O)CC(=O)NCC1CC1,[CH2-]C(=O)CC(=O)NCC1CC1,58.0
[CH2]C(=O)CC(=O)NCCc1ccccc1,[CH2-]C(=O)CC(=O)NCCc1ccccc1,60.4
[CH2]C(=O)CC(=O)NCCCO,[CH2-]C(=O)CC(=O)NCCCO,63.1
CC(=O)[CH]C(=O)NCC1CC1,CC(=O)[CH-]C(=O)NCC1CC1,64.2
CC(=O)[CH]C(=O)NCCc1ccccc1,CC(=O)[CH-]C(=O)NCCc1ccccc1,66.6
[CH2]C(=O)CC(=O)NCC(N)=O,[CH2-]C(=O)CC(=O)NCC(N)=O,69.1
CC(=O)[CH]C(=O)NCCCO,CC(=O)[CH-]C(=O)NCCCO,71.1
CC(=O)CC(=O)[N]CCc1ccccc1,CC(=O)CC(=O)[N-]CCc1ccccc1,72.1
CC(=O)CC(=O)[N]CC1CC1,CC(=O)CC(=O)[N-]CC1CC1,72.6
CC(=O)[CH]C(=O)NCC(N)=O,CC(=O)[CH-]C(=O)NCC(N)=O,73.0
CC(=O)CC(=O)[N]CCCO,CC(=O)CC(=O)[N-]CCCO,79.3
CC(=O)CC(=O)NCC([NH])=O,CC(=O)CC(=O)NCC([NH-])=O,81.5
CC(=O)CC(=O)[N]CC(N)=O,CC(=O)CC(=O)[N-]CC(N)=O,82.8